**Enthalpies of homolysis (computed, isolated molecules, 298.15 K, some bonds left out, from a machine-learned potential, ±2 kJ/mol)**

CCC([SiH3])CC=O:

{"bond": "C-C", "radicals_formed": "CC[CH][SiH3] + [CH2]C=O", "enthalpy_of_homolysis_kj_per_mol": 325.5}
{"bond": "C-C", "radicals_formed": "[CH2]C([SiH3])CC + [CH]=O", "enthalpy_of_homolysis_kj_per_mol": 337.2}
{"bond": "C-Si", "radicals_formed": "CC[CH]CC=O + [SiH3]", "enthalpy_of_homolysis_kj_per_mol": 342.6}
{"bond": "C-C", "radicals_formed": "[CH2]C + O=CC[CH][SiH3]", "enthalpy_of_homolysis_kj_per_mol": 346.5}
{"bond": "C-H", "radicals_formed": "CCC([SiH3])[CH]C=O + [H]", "enthalpy_of_homolysis_kj_per_mol": 362.4}
{"bond": "C-C", "radicals_formed": "[CH3] + [CH2]C([SiH3])CC=O", "enthalpy_of_homolysis_kj_per_mol": 364.0}
{"bond": "C-H", "radicals_formed": "CCC([SiH3])C[C]=O + [H]", "enthalpy_of_homolysis_kj_per_mol": 372.6}
{"bond": "Si-H", "radicals_formed": "CCC([SiH2])CC=O + [H]", "enthalpy_of_homolysis_kj_per_mol": 387.2}
{"bond": "C-H", "radicals_formed": "CC[C]([SiH3])CC=O + [H]", "enthalpy_of_homolysis_kj_per_mol": 395.0}
{"bond": "C-H", "radicals_formed": "C[CH]C([SiH3])CC=O + [H]", "enthalpy_of_homolysis_kj_per_mol": 400.9}
{"bond": "C-H", "radicals_formed": "[CH2]CC([SiH3])CC=O + [H]", "enthalpy_of_homolysis_kj_per_mol": 422.6}

CCCC(CC=O)OC(F)(F)F:

{"bond": "C-C", "radicals_formed": "CCC[CH]OC(F)(F)F + [CH2]C=O", "enthalpy_of_homolysis_kj_per_mol": 344.9}
{"bond": "C-C", "radicals_formed": "[CH2]C(CCC)OC(F)(F)F + [CH]=O", "enthalpy_of_homolysis_kj_per_mol": 351.5}
{"bond": "C-H", "radicals_formed": "CCCC(C[C]=O)OC(F)(F)F + [H]", "enthalpy_of_homolysis_kj_per_mol": 375.8}
{"bond": "C-C", "radicals_formed": "[CH3] + [CH2]CC(CC=O)OC(F)(F)F", "enthalpy_of_homolysis_kj_per_mol": 375.9}
{"bond": "C-C", "radicals_formed": "[CH2]C + [CH2]C(CC=O)OC(F)(F)F", "enthalpy_of_homolysis_kj_per_mol": 378.9}
{"bond": "C-C", "radicals_formed": "[CH2]CC + O=CC[CH]OC(F)(F)F", "enthalpy_of_homolysis_kj_per_mol": 379.9}
{"bond": "C-H", "radicals_formed": "CCCC([CH]C=O)OC(F)(F)F + [H]", "enthalpy_of_homolysis_kj_per_mol": 386.3}
{"bond": "C-H", "radicals_formed": "C[CH]CC(CC=O)OC(F)(F)F + [H]", "enthalpy_of_homolysis_kj_per_mol": 413.5}
{"bond": "C-H", "radicals_formed": "CCC[C](CC=O)OC(F)(F)F + [H]", "enthalpy_of_homolysis_kj_per_mol": 416.0}
{"bond": "C-O", "radicals_formed": "CCC[CH]CC=O + [O]C(F)(F)F", "enthalpy_of_homolysis_kj_per_mol": 417.4}
{"bond": "C-H", "radicals_formed": "CC[CH]C(CC=O)OC(F)(F)F + [H]", "enthalpy_of_homolysis_kj_per_mol": 421.4}
{"bond": "C-H", "radicals_formed": "[CH2]CCC(CC=O)OC(F)(F)F + [H]", "enthalpy_of_homolysis_kj_per_mol": 422.4}
{"bond": "C-O", "radicals_formed": "CCCC([O])CC=O + F[C](F)F", "enthalpy_of_homolysis_kj_per_mol": 439.7}
{"bond": "C-F", "radicals_formed": "CCCC(CC=O)O[C](F)F + [F]", "enthalpy_of_homolysis_kj_per_mol": 541.7}

CN(C)C(CC#N)CC=O:

{"bond": "C-C", "radicals_formed": "CN(C)[CH]CC=O + [CH2]C#N", "enthalpy_of_homolysis_kj_per_mol": 305.4}
{"bond": "C-C", "radicals_formed": "CN(C)[CH]CC#N + [CH2]C=O", "enthalpy_of_homolysis_kj_per_mol": 309.3}
{"bond": "C-N", "radicals_formed": "[CH3] + C[N]C(CC#N)CC=O", "enthalpy_of_homolysis_kj_per_mol": 325.0}
{"bond": "C-N", "radicals_formed": "C[N]C + N#CC[CH]CC=O", "enthalpy_of_homolysis_kj_per_mol": 326.5}
{"bond": "C-C", "radicals_formed": "[CH2]C(CC#N)N(C)C + [CH]=O", "enthalpy_of_homolysis_kj_per_mol": 351.2}
{"bond": "C-H", "radicals_formed": "CN(C)C(C[C]=O)CC#N + [H]", "enthalpy_of_homolysis_kj_per_mol": 374.8}
{"bond": "C-H", "radicals_formed": "CN(C)C([CH]C=O)CC#N + [H]", "enthalpy_of_homolysis_kj_per_mol": 383.3}
{"bond": "C-H", "radicals_formed": "[CH2]N(C)C(CC#N)CC=O + [H]", "enthalpy_of_homolysis_kj_per_mol": 383.6}
{"bond": "C-H", "radicals_formed": "CN(C)C([CH]C#N)CC=O + [H]", "enthalpy_of_homolysis_kj_per_mol": 388.0}
{"bond": "C-H", "radicals_formed": "CN(C)[C](CC#N)CC=O + [H]", "enthalpy_of_homolysis_kj_per_mol": 388.7}
{"bond": "C-C", "radicals_formed": "[CH2]C(CC=O)N(C)C + [C]#N", "enthalpy_of_homolysis_kj_per_mol": 506.5}

CN(C)C(CC=O)C[N+](=O)[O-]:

{"bond": "C-N", "radicals_formed": "[CH2]C(CC=O)N(C)C + O=[N+][O-]", "enthalpy_of_homolysis_kj_per_mol": 257.2}
{"bond": "C-C", "radicals_formed": "CN(C)[CH]C[N+](=O)[O-] + [CH2]C=O", "enthalpy_of_homolysis_kj_per_mol": 295.6}
{"bond": "C-N", "radicals_formed": "C[N]C + O=CC[CH]C[N+](=O)[O-]", "enthalpy_of_homolysis_kj_per_mol": 323.7}
{"bond": "C-N", "radicals_formed": "[CH3] + C[N]C(CC=O)C[N+](=O)[O-]", "enthalpy_of_homolysis_kj_per_mol": 326.0}
{"bond": "C-C", "radicals_formed": "CN(C)[CH]CC=O + [CH2][N+](=O)[O-]", "enthalpy_of_homolysis_kj_per_mol": 334.3}
{"bond": "C-C", "radicals_formed": "[CH2]C(C[N+](=O)[O-])N(C)C + [CH]=O", "enthalpy_of_homolysis_kj_per_mol": 349.5}
{"bond": "C-H", "radicals_formed": "CN(C)C(C[C]=O)C[N+](=O)[O-] + [H]", "enthalpy_of_homolysis_kj_per_mol": 374.7}
{"bond": "C-H", "radicals_formed": "CN(C)[C](CC=O)C[N+](=O)[O-] + [H]", "enthalpy_of_homolysis_kj_per_mol": 379.9}
{"bond": "C-H", "radicals_formed": "CN(C)C([CH]C=O)C[N+](=O)[O-] + [H]", "enthalpy_of_homolysis_kj_per_mol": 384.6}
{"bond": "C-H", "radicals_formed": "[CH2]N(C)C(CC=O)C[N+](=O)[O-] + [H]", "enthalpy_of_homolysis_kj_per_mol": 392.4}
{"bond": "C-H", "radicals_formed": "CN(C)C([CH][N+](=O)[O-])CC=O + [H]", "enthalpy_of_homolysis_kj_per_mol": 410.6}

CN(C)CC(CC=O)c1ccccc1:

{"bond": "C-C", "radicals_formed": "[CH2]N(C)C + O=CC[CH]c1ccccc1", "enthalpy_of_homolysis_kj_per_mol": 290.8}
{"bond": "C-C", "radicals_formed": "CN(C)C[CH]c1ccccc1 + [CH2]C=O", "enthalpy_of_homolysis_kj_per_mol": 296.7}
{"bond": "C-N", "radicals_formed": "[CH3] + C[N]CC(CC=O)c1ccccc1", "enthalpy_of_homolysis_kj_per_mol": 324.3}
{"bond": "C-N", "radicals_formed": "C[N]C + [CH2]C(CC=O)c1ccccc1", "enthalpy_of_homolysis_kj_per_mol": 336.0}
{"bond": "C-C", "radicals_formed": "[CH2]C(CN(C)C)c1ccccc1 + [CH]=O", "enthalpy_of_homolysis_kj_per_mol": 352.0}
{"bond": "C-H", "radicals_formed": "CN(C)C[C](CC=O)c1ccccc1 + [H]", "enthalpy_of_homolysis_kj_per_mol": 368.8}
{"bond": "C-H", "radicals_formed": "CN(C)CC(C[C]=O)c1ccccc1 + [H]", "enthalpy_of_homolysis_kj_per_mol": 373.2}
{"bond": "C-H", "radicals_formed": "CN(C)CC([CH]C=O)c1ccccc1 + [H]", "enthalpy_of_homolysis_kj_per_mol": 379.3}
{"bond": "C-H", "radicals_formed": "CN(C)[CH]C(CC=O)c1ccccc1 + [H]", "enthalpy_of_homolysis_kj_per_mol": 385.0}
{"bond": "C-H", "radicals_formed": "[CH2]N(C)CC(CC=O)c1ccccc1 + [H]", "enthalpy_of_homolysis_kj_per_mol": 389.5}
{"bond": "C-C", "radicals_formed": "CN(C)C[CH]CC=O + [c]1ccccc1", "enthalpy_of_homolysis_kj_per_mol": 423.0}
{"bond": "C-H", "radicals_formed": "CN(C)CC(CC=O)c1[c]cccc1 + [H]", "enthalpy_of_homolysis_kj_per_mol": 466.3}
{"bond": "C-H", "radicals_formed": "CN(C)CC(CC=O)c1c[c]ccc1 + [H]", "enthalpy_of_homolysis_kj_per_mol": 470.4}
{"bond": "C-H", "radicals_formed": "CN(C)CC(CC=O)c1cc[c]cc1 + [H]", "enthalpy_of_homolysis_kj_per_mol": 472.2}

CN(C)CC(O)CC=O:

{"bond": "C-N", "radicals_formed": "[CH3] + C[N]CC(O)CC=O", "enthalpy_of_homolysis_kj_per_mol": 325.5}
{"bond": "C-C", "radicals_formed": "CN(C)C[CH]O + [CH2]C=O", "enthalpy_of_homolysis_kj_per_mol": 329.0}
{"bond": "C-C", "radicals_formed": "[CH2]N(C)C + O=CC[CH]O", "enthalpy_of_homolysis_kj_per_mol": 330.3}
{"bond": "C-N", "radicals_formed": "C[N]C + [CH2]C(O)CC=O", "enthalpy_of_homolysis_kj_per_mol": 338.5}
{"bond": "C-C", "radicals_formed": "[CH2]C(O)CN(C)C + [CH]=O", "enthalpy_of_homolysis_kj_per_mol": 353.7}
{"bond": "C-H", "radicals_formed": "CN(C)CC(O)C[C]=O + [H]", "enthalpy_of_homolysis_kj_per_mol": 374.0}
{"bond": "C-H", "radicals_formed": "CN(C)CC(O)[CH]C=O + [H]", "enthalpy_of_homolysis_kj_per_mol": 382.4}
{"bond": "C-H", "radicals_formed": "CN(C)C[C](O)CC=O + [H]", "enthalpy_of_homolysis_kj_per_mol": 386.4}
{"bond": "C-H", "radicals_formed": "[CH2]N(C)CC(O)CC=O + [H]", "enthalpy_of_homolysis_kj_per_mol": 390.6}
{"bond": "C-H", "radicals_formed": "CN(C)[CH]C(O)CC=O + [H]", "enthalpy_of_homolysis_kj_per_mol": 395.6}
{"bond": "C-O", "radicals_formed": "CN(C)C[CH]CC=O + [OH]", "enthalpy_of_homolysis_kj_per_mol": 406.3}
{"bond": "O-H", "radicals_formed": "CN(C)CC([O])CC=O + [H]", "enthalpy_of_homolysis_kj_per_mol": 441.2}

COC(=O)C(CC=O)Cc1ccc([N+](=O)[O-])cc1:

{"bond": "C-C", "radicals_formed": "COC(=O)[CH]CC=O + [CH2]c1ccc([N+](=O)[O-])cc1", "enthalpy_of_homolysis_kj_per_mol": 299.3}
{"bond": "C-C", "radicals_formed": "COC(=O)[CH]Cc1ccc([N+](=O)[O-])cc1 + [CH2]C=O", "enthalpy_of_homolysis_kj_per_mol": 322.1}
{"bond": "C-C", "radicals_formed": "[CH2]C(Cc1ccc([N+](=O)[O-])cc1)C(=O)OC + [CH]=O", "enthalpy_of_homolysis_kj_per_mol": 353.0}
{"bond": "C-O", "radicals_formed": "[CH3] + [O]C(=O)C(CC=O)Cc1ccc([N+](=O)[O-])cc1", "enthalpy_of_homolysis_kj_per_mol": 369.8}
{"bond": "C-H", "radicals_formed": "COC(=O)C([CH]c1ccc([N+](=O)[O-])cc1)CC=O + [H]", "enthalpy_of_homolysis_kj_per_mol": 369.8}
{"bond": "C-H", "radicals_formed": "COC(=O)C(C[C]=O)Cc1ccc([N+](=O)[O-])cc1 + [H]", "enthalpy_of_homolysis_kj_per_mol": 375.8}
{"bond": "C-H", "radicals_formed": "COC(=O)C([CH]C=O)Cc1ccc([N+](=O)[O-])cc1 + [H]", "enthalpy_of_homolysis_kj_per_mol": 385.0}
{"bond": "C-H", "radicals_formed": "COC(=O)[C](CC=O)Cc1ccc([N+](=O)[O-])cc1 + [H]", "enthalpy_of_homolysis_kj_per_mol": 385.7}
{"bond": "C-C", "radicals_formed": "CO[C]=O + O=CC[CH]Cc1ccc([N+](=O)[O-])cc1", "enthalpy_of_homolysis_kj_per_mol": 387.2}
{"bond": "C-H", "radicals_formed": "[CH2]OC(=O)C(CC=O)Cc1ccc([N+](=O)[O-])cc1 + [H]", "enthalpy_of_homolysis_kj_per_mol": 417.9}
{"bond": "C-O", "radicals_formed": "C[O] + O=[C]C(CC=O)Cc1ccc([N+](=O)[O-])cc1", "enthalpy_of_homolysis_kj_per_mol": 423.3}
{"bond": "C-C", "radicals_formed": "[CH2]C(CC=O)C(=O)OC + O=[N+]([O-])c1cc[c]cc1", "enthalpy_of_homolysis_kj_per_mol": 436.6}
{"bond": "C-H", "radicals_formed": "COC(=O)C(CC=O)Cc1[c]cc([N+](=O)[O-])cc1 + [H]", "enthalpy_of_homolysis_kj_per_mol": 474.7}
{"bond": "C-H", "radicals_formed": "COC(=O)C(CC=O)Cc1c[c]c([N+](=O)[O-])cc1 + [H]", "enthalpy_of_homolysis_kj_per_mol": 482.4}

COC(=O)CC(C#N)CC=O:

{"bond": "C-C", "radicals_formed": "COC(=O)C[CH]C#N + [CH2]C=O", "enthalpy_of_homolysis_kj_per_mol": 310.3}
{"bond": "C-C", "radicals_formed": "[CH2]C(=O)OC + N#C[CH]CC=O", "enthalpy_of_homolysis_kj_per_mol": 323.9}
{"bond": "C-C", "radicals_formed": "[CH2]C(C#N)CC(=O)OC + [CH]=O", "enthalpy_of_homolysis_kj_per_mol": 350.1}
{"bond": "C-O", "radicals_formed": "[CH3] + N#CC(CC=O)CC([O])=O", "enthalpy_of_homolysis_kj_per_mol": 375.2}
{"bond": "C-H", "radicals_formed": "COC(=O)CC(C#N)C[C]=O + [H]", "enthalpy_of_homolysis_kj_per_mol": 376.3}
{"bond": "C-H", "radicals_formed": "COC(=O)C[C](C#N)CC=O + [H]", "enthalpy_of_homolysis_kj_per_mol": 378.0}
{"bond": "C-H", "radicals_formed": "COC(=O)CC(C#N)[CH]C=O + [H]", "enthalpy_of_homolysis_kj_per_mol": 385.3}
{"bond": "C-C", "radicals_formed": "CO[C]=O + [CH2]C(C#N)CC=O", "enthalpy_of_homolysis_kj_per_mol": 393.3}
{"bond": "C-H", "radicals_formed": "COC(=O)[CH]C(C#N)CC=O + [H]", "enthalpy_of_homolysis_kj_per_mol": 404.8}
{"bond": "C-H", "radicals_formed": "[CH2]OC(=O)CC(C#N)CC=O + [H]", "enthalpy_of_homolysis_kj_per_mol": 418.8}
{"bond": "C-O", "radicals_formed": "C[O] + N#CC(C[C]=O)CC=O", "enthalpy_of_homolysis_kj_per_mol": 423.2}
{"bond": "C-C", "radicals_formed": "COC(=O)C[CH]CC=O + [C]#N", "enthalpy_of_homolysis_kj_per_mol": 493.2}